## Conformers (computed, isolated molecules, atoms numbered as in the SMILES, hydrogens last, from a machine-learned potential, ±0.4 kJ/mol)

### C=C[C@@H](OC/C=C\COC)c1ccc(OC)cc1

conformer	shape	ΔE (kJ/mol)
1	C1-C2-C3-O4 123°; C2-C3-O4-C5 -178°; C3-O4-C5-C6 62°; O4-C5-C6-C7 -125°; C6-C7-C8-O9 136°	0.00
2	C1-C2-C3-O4 125°; C2-C3-O4-C5 -172°; C3-O4-C5-C6 69°; O4-C5-C6-C7 -118°; C6-C7-C8-O9 128°	0.31
3	C1-C2-C3-O4 0°; C2-C3-O4-C5 -165°; C3-O4-C5-C6 -171°; O4-C5-C6-C7 129°; C6-C7-C8-O9 -107°	3.89
4	C1-C2-C3-O4 121°; C2-C3-O4-C5 -73°; C3-O4-C5-C6 -69°; O4-C5-C6-C7 -20°; C6-C7-C8-O9 113°	4.25
5	C1-C2-C3-O4 -134°; C2-C3-O4-C5 -175°; C3-O4-C5-C6 64°; O4-C5-C6-C7 -122°; C6-C7-C8-O9 -31°	7.90

### C=C[C@@H](OC/C=C\Cc1ccccc1)C1CC1

conformer	shape	ΔE (kJ/mol)
1	C1-C2-C3-O4 124°; C2-C3-O4-C5 -73°; C3-O4-C5-C6 -74°; O4-C5-C6-C7 119°; C6-C7-C8-C9 116°	0.00
2	C1-C2-C3-O4 122°; C2-C3-O4-C5 -63°; C3-O4-C5-C6 -64°; O4-C5-C6-C7 -58°; C6-C7-C8-C9 111°	1.15
3	C1-C2-C3-O4 121°; C2-C3-O4-C5 -63°; C3-O4-C5-C6 -140°; O4-C5-C6-C7 121°; C6-C7-C8-C9 -61°	2.24
4	C1-C2-C3-O4 120°; C2-C3-O4-C5 -71°; C3-O4-C5-C6 -175°; O4-C5-C6-C7 -134°; C6-C7-C8-C9 -105°	3.07
5	C1-C2-C3-O4 127°; C2-C3-O4-C5 -114°; C3-O4-C5-C6 69°; O4-C5-C6-C7 -118°; C6-C7-C8-C9 107°	4.03

### C=C[C@@H](OC/C=C\Cl)S(C)(=O)=O

conformer	shape	ΔE (kJ/mol)
1	C1-C2-C3-O4 1°; C2-C3-O4-C5 -154°; C3-O4-C5-C6 168°; O4-C5-C6-C7 119°; C2-C3-S9-C10 -65°	0.00
2	C1-C2-C3-O4 2°; C2-C3-O4-C5 -153°; C3-O4-C5-C6 -129°; O4-C5-C6-C7 -112°; C2-C3-S9-C10 -62°	0.21
3	C1-C2-C3-O4 3°; C2-C3-O4-C5 -154°; C3-O4-C5-C6 114°; O4-C5-C6-C7 121°; C2-C3-S9-C10 -64°	4.66
4	C1-C2-C3-O4 160°; C2-C3-O4-C5 -152°; C3-O4-C5-C6 169°; O4-C5-C6-C7 137°; C2-C3-S9-C10 -56°	6.72
5	C1-C2-C3-O4 -1°; C2-C3-O4-C5 -151°; C3-O4-C5-C6 -178°; O4-C5-C6-C7 14°; C2-C3-S9-C10 -66°	8.72

### C=C[C@@H](OC/C=C/Cl)[S@](C)=O

conformer	shape	ΔE (kJ/mol)
1	C1-C2-C3-O4 -1°; C2-C3-O4-C5 -149°; C3-O4-C5-C6 82°; O4-C5-C6-C7 5°; C2-C3-S9-C10 -71°	0.00
2	C1-C2-C3-O4 2°; C2-C3-O4-C5 -154°; C3-O4-C5-C6 -180°; O4-C5-C6-C7 1°; C2-C3-S9-C10 -74°	2.02
3	C1-C2-C3-O4 159°; C2-C3-O4-C5 -153°; C3-O4-C5-C6 -177°; O4-C5-C6-C7 117°; C2-C3-S9-C10 -65°	3.97
4	C1-C2-C3-O4 156°; C2-C3-O4-C5 -153°; C3-O4-C5-C6 178°; O4-C5-C6-C7 120°; C2-C3-S9-C10 -64°	4.01
5	C1-C2-C3-O4 3°; C2-C3-O4-C5 -147°; C3-O4-C5-C6 86°; O4-C5-C6-C7 116°; C2-C3-S9-C10 -70°	5.67